Conformers, calculated (isolated molecules, atoms numbered as in the SMILES, hydrogens last, from a machine-learned potential, ±0.4 kJ/mol)

O=S(=O)(Nc1cncnc1)[C@@H]1CCC[C@H]2SCC[C@@H]12

conformer,shape,energy above the lowest (kJ/mol)
1,O1-S2-N4-C5 -137°; S2-N4-C5-C6 -34°; O1-S2-C11-C12 -165°; S2 on C11 equatorial; S16 on C15 axial; C18 on C19 equatorial,0.0
2,O1-S2-N4-C5 24°; S2-N4-C5-C6 27°; O1-S2-C11-C12 -168°; S2 on C11 equatorial; S16 on C15 axial; C18 on C19 equatorial,0.2
3,O1-S2-N4-C5 58°; S2-N4-C5-C6 -51°; O1-S2-C11-C12 -171°; S2 on C11 axial; S16 on C15 equatorial; C18 on C19 axial,3.2
4,O1-S2-N4-C5 56°; S2-N4-C5-C6 -51°; O1-S2-C11-C12 -170°; S2 on C11 axial; S16 on C15 equatorial; C18 on C19 axial,3.2
5,O1-S2-N4-C5 3°; S2-N4-C5-C6 -143°; O1-S2-C11-C12 -44°; S2 on C11 equatorial; S16 on C15 axial; C18 on C19 equatorial,3.4

C[S@@](=O)[C@@](N)(O)C[C@@H]1CO1

conformer,shape,energy above the lowest (kJ/mol)
1,C1-S2-C4-N5 -68°; S2-C4-N5-H14 -38°; S2-C4-O6-H16 144°; S2-C4-C7-C8 -179°; C4-C7-C8-C9 131°; hydrogen bond O6-H···O10 1.92 Å,0.0
2,C1-S2-C4-N5 175°; S2-C4-N5-H14 170°; S2-C4-O6-H16 -38°; S2-C4-C7-C8 51°; C4-C7-C8-C9 21°; hydrogen bond O6-H···O3 1.97 Å,3.1
3,C1-S2-C4-N5 -176°; S2-C4-N5-H14 171°; S2-C4-O6-H16 -46°; S2-C4-C7-C8 -76°; C4-C7-C8-C9 165°; hydrogen bond O6-H···O3 2.21 Å,6.9
4,C1-S2-C4-N5 -153°; S2-C4-N5-H14 -92°; S2-C4-O6-H16 -116°; S2-C4-C7-C8 57°; C4-C7-C8-C9 138°; hydrogen bond N5-H···O10 2.14 Å; hydrogen bond N5-H···O3 2.19 Å,11.8
5,C1-S2-C4-N5 79°; S2-C4-N5-H14 69°; S2-C4-O6-H16 46°; S2-C4-C7-C8 -60°; C4-C7-C8-C9 -89°; hydrogen bond O6-H···O3 2.21 Å,13.2

C=CCCOC(=N)CB(O)O

conformer,shape,energy above the lowest (kJ/mol)
1,C1-C2-C3-C4 114°; C2-C3-C4-O5 176°; C3-C4-O5-C6 179°; C4-O5-C6-N7 0°; O5-C6-C8-B9 175°; hydrogen bond O11-H···N7 1.85 Å,0.0
2,C1-C2-C3-C4 129°; C2-C3-C4-O5 -61°; C3-C4-O5-C6 106°; C4-O5-C6-N7 -2°; O5-C6-C8-B9 73°,5.5
3,C1-C2-C3-C4 -121°; C2-C3-C4-O5 65°; C3-C4-O5-C6 -179°; C4-O5-C6-N7 -2°; O5-C6-C8-B9 94°,12.5

CC#CC[C@@H](Cl)[Si](C)(C)C

conformer,shape,energy above the lowest (kJ/mol)
1,C3-C4-C5-Cl6 170°; C4-C5-Si7-C8 -177°,0.0
2,C3-C4-C5-Cl6 -69°; C4-C5-Si7-C8 165°,1.7
3,C3-C4-C5-Cl6 64°; C4-C5-Si7-C8 180°,3.2

CO[C@@H]1CCCC[C@](N)(OC(=O)c2cnc(N)nc2)C1

conformer,shape,energy above the lowest (kJ/mol)
1,C1-O2-C3-C4 -167°; C7-C8-N9-H33 -171°; C7-C8-O10-C11 172°; C8-O10-C11-O12 0°; O10-C11-C13-C14 -2°; hydrogen bond N9-H···O12 2.19 Å,0.0
2,C1-O2-C3-C4 -65°; C7-C8-N9-H33 -61°; C7-C8-O10-C11 68°; C8-O10-C11-O12 -1°; O10-C11-C13-C14 0°; hydrogen bond N9-H···O12 2.21 Å,0.4
3,C1-O2-C3-C4 -169°; C7-C8-N9-H33 179°; C7-C8-O10-C11 71°; C8-O10-C11-O12 0°; O10-C11-C13-C14 0°; hydrogen bond N9-H···O12 2.19 Å,1.8
4,C1-O2-C3-C4 -67°; C7-C8-N9-H33 -174°; C7-C8-O10-C11 169°; C8-O10-C11-O12 1°; O10-C11-C13-C14 0°; hydrogen bond N9-H···O12 2.21 Å,2.6
5,C1-O2-C3-C4 -70°; C7-C8-N9-H33 178°; C7-C8-O10-C11 61°; C8-O10-C11-O12 8°; O10-C11-C13-C14 -174°; hydrogen bond N9-H···O12 2.27 Å,2.6

CP(C)c1cncnc1CC[C@@H]1C[C@@]2(F)CCC[C@@]2(C(N)=O)N1

conformer,shape,energy above the lowest (kJ/mol)
1,C1-P2-C4-C5 44°; N8-C9-C10-C11 98°; C9-C10-C11-C12 -58°; C10-C11-C12-C13 -63°; C18-C19-C20-N21 145°,0.0
2,C1-P2-C4-C5 96°; N8-C9-C10-C11 93°; C9-C10-C11-C12 168°; C10-C11-C12-C13 54°; C18-C19-C20-N21 -63°; hydrogen bond N23-H···O22 2.17 Å,1.1
3,C1-P2-C4-C5 -63°; N8-C9-C10-C11 101°; C9-C10-C11-C12 174°; C10-C11-C12-C13 -61°; C18-C19-C20-N21 -70°,3.9
4,C1-P2-C4-C5 -7°; N8-C9-C10-C11 -36°; C9-C10-C11-C12 -178°; C10-C11-C12-C13 -65°; C18-C19-C20-N21 146°,4.6
5,C1-P2-C4-C5 52°; N8-C9-C10-C11 92°; C9-C10-C11-C12 171°; C10-C11-C12-C13 175°; C18-C19-C20-N21 -79°,7.4